Computed electron affinities of radicals (isolated molecules, 298.15 K, ±0.6 kcal/mol)

radical	anion	electron affinity (kcal/mol)
NC(=O)[CH]c1cccc(ON=O)c1	NC(=O)[CH-]c1cccc(ON=O)c1	50.0
[NH]C(=O)Cc1cccc(ON=O)c1	[NH-]C(=O)Cc1cccc(ON=O)c1	73.2